**Dissociation curves (computed, gas phase, molecules kept rigid in the shapes that they have in contact, zero with the same shapes far apart, machine-learned potential, ±0.4 kJ/mol)**

C=C=CO and Cl, O···Cl

{"distance_angstrom": 2.80, "interaction_energy_kj_per_mol": -6}
{"distance_angstrom": 3.00, "interaction_energy_kj_per_mol": -18}
{"distance_angstrom": 3.20, "interaction_energy_kj_per_mol": -20}
{"distance_angstrom": 3.40, "interaction_energy_kj_per_mol": -19}
{"distance_angstrom": 3.60, "interaction_energy_kj_per_mol": -16}
{"distance_angstrom": 3.90, "interaction_energy_kj_per_mol": -12}
{"distance_angstrom": 4.20, "interaction_energy_kj_per_mol": -9}
{"distance_angstrom": 4.70, "interaction_energy_kj_per_mol": -5}
{"distance_angstrom": 5.20, "interaction_energy_kj_per_mol": -3}
{"distance_angstrom": 6.20, "interaction_energy_kj_per_mol": -2}
{"distance_angstrom": 7.20, "interaction_energy_kj_per_mol": -1}
{"distance_angstrom": 9.20, "interaction_energy_kj_per_mol": 0}

CC(C)=O and O=C=O, O···C

{"distance_angstrom": 2.41, "interaction_energy_kj_per_mol": -4}
{"distance_angstrom": 2.61, "interaction_energy_kj_per_mol": -12}
{"distance_angstrom": 2.81, "interaction_energy_kj_per_mol": -14}
{"distance_angstrom": 3.01, "interaction_energy_kj_per_mol": -13}
{"distance_angstrom": 3.21, "interaction_energy_kj_per_mol": -11}
{"distance_angstrom": 3.51, "interaction_energy_kj_per_mol": -8}
{"distance_angstrom": 3.81, "interaction_energy_kj_per_mol": -6}
{"distance_angstrom": 4.31, "interaction_energy_kj_per_mol": -4}
{"distance_angstrom": 4.81, "interaction_energy_kj_per_mol": -2}
{"distance_angstrom": 5.81, "interaction_energy_kj_per_mol": -1}
{"distance_angstrom": 6.81, "interaction_energy_kj_per_mol": 0}
{"distance_angstrom": 8.81, "interaction_energy_kj_per_mol": 0}

CN(C)/C=C/Br and Fc1ccccc1, Br···C

{"distance_angstrom": 3.52, "interaction_energy_kj_per_mol": -11}
{"distance_angstrom": 3.72, "interaction_energy_kj_per_mol": -18}
{"distance_angstrom": 3.92, "interaction_energy_kj_per_mol": -20}
{"distance_angstrom": 4.12, "interaction_energy_kj_per_mol": -19}
{"distance_angstrom": 4.32, "interaction_energy_kj_per_mol": -17}
{"distance_angstrom": 4.62, "interaction_energy_kj_per_mol": -14}
{"distance_angstrom": 4.92, "interaction_energy_kj_per_mol": -10}
{"distance_angstrom": 5.42, "interaction_energy_kj_per_mol": -7}
{"distance_angstrom": 5.92, "interaction_energy_kj_per_mol": -4}
{"distance_angstrom": 6.92, "interaction_energy_kj_per_mol": -2}
{"distance_angstrom": 7.92, "interaction_energy_kj_per_mol": -1}
{"distance_angstrom": 9.92, "interaction_energy_kj_per_mol": 0}

C/C=C(/C)O and CC#N, O···C

{"distance_angstrom": 2.58, "interaction_energy_kj_per_mol": -9}
{"distance_angstrom": 2.78, "interaction_energy_kj_per_mol": -21}
{"distance_angstrom": 2.98, "interaction_energy_kj_per_mol": -23}
{"distance_angstrom": 3.18, "interaction_energy_kj_per_mol": -22}
{"distance_angstrom": 3.38, "interaction_energy_kj_per_mol": -19}
{"distance_angstrom": 3.68, "interaction_energy_kj_per_mol": -15}
{"distance_angstrom": 3.98, "interaction_energy_kj_per_mol": -11}
{"distance_angstrom": 4.48, "interaction_energy_kj_per_mol": -7}
{"distance_angstrom": 4.98, "interaction_energy_kj_per_mol": -5}
{"distance_angstrom": 5.98, "interaction_energy_kj_per_mol": -2}
{"distance_angstrom": 6.98, "interaction_energy_kj_per_mol": -1}
{"distance_angstrom": 8.98, "interaction_energy_kj_per_mol": -1}